Computed proton affinities (isolated molecules, 298.15 K, from a machine-learned potential, ±0.5 kcal/mol):

Cc1ccncc1N

{"ion_formed": "Cc1cc[nH+]cc1N", "atom": "N", "proton_affinity_kcal_per_mol": 231.7}
{"ion_formed": "Cc1ccncc1[NH3+]", "atom": "N", "proton_affinity_kcal_per_mol": 205.6}

Cc1ccncc1S

{"ion_formed": "Cc1cc[nH+]cc1S", "atom": "N", "proton_affinity_kcal_per_mol": 224.9}
{"ion_formed": "Cc1ccncc1[SH2+]", "atom": "S", "proton_affinity_kcal_per_mol": 185.1}